**Electron affinities of radicals (calculated, gas phase, 298.15 K, machine-learned potential, ±2 kJ/mol)**

{"radical": "C[Si](C)(C)C([O])C=CC(N)=O", "anion": "C[Si](C)(C)C([O-])C=CC(N)=O", "electron_affinity_kj_per_mol": 202.2}
{"radical": "C[Si](C)(C)C(O)C=CC([NH])=O", "anion": "C[Si](C)(C)C(O)C=CC([NH-])=O", "electron_affinity_kj_per_mol": 310.9}
{"radical": "CC([O])=Cc1ccc(C#N)cc1", "anion": "CC([O-])=Cc1ccc(C#N)cc1", "electron_affinity_kj_per_mol": 258.2}